**Bond strengths, computed (gas phase, 298.15 K, from a machine-learned potential, ±0.02 eV)**

C[Si](C)(C)c1c2cc(O)ccc2cn1CBr:

bond: radicals formed | bond dissociation enthalpy (eV)
C-Si: methyl radical, [CH3] + C[Si](C)c1c2cc(O)ccc2cn1CBr | 3.904
C-Si: C[Si](C)C + Oc1ccc2cn(CBr)[c]c2c1 | 4.689
C-O: C[Si](C)(C)c1c2c[c]ccc2cn1CBr + hydroxyl radical, [OH] | 4.823
C-N: C[Si](C)(C)C1=c2cc(O)ccc2=C[N]1 + [CH2]Br | 2.824
C-Br: [CH2]n1cc2ccc(O)cc2c1[Si](C)(C)C + bromine atom, [Br] | 2.753
C-H: [CH2][Si](C)(C)c1c2cc(O)ccc2cn1CBr + hydrogen atom, [H] | 4.354
C-H: C[Si](C)(C)c1c2[c]c(O)ccc2cn1CBr + hydrogen atom, [H] | 4.878
O-H: C[Si](C)(C)c1c2cc([O])ccc2cn1CBr + hydrogen atom, [H] | 3.462
C-H: C[Si](C)(C)c1c2cc(O)[c]cc2cn1CBr + hydrogen atom, [H] | 4.926
C-H: C[Si](C)(C)c1c2cc(O)c[c]c2cn1CBr + hydrogen atom, [H] | 4.893
C-H: C[Si](C)(C)c1c2cc(O)ccc2[c]n1CBr + hydrogen atom, [H] | 5.005
C-H: C[Si](C)(C)c1c2cc(O)ccc2cn1[CH]Br + hydrogen atom, [H] | 4.123

Fc1cccc2ccc(C(F)(F)F)cc12:

C-F: fluorine atom, [F] + FC(F)(F)c1ccc2ccc[c]c2c1 | 5.483
C-C: Fc1cccc2cc[c]cc12 + F[C](F)F | 4.802
C-F: F[C](F)c1ccc2cccc(F)c2c1 + fluorine atom, [F] | 5.123
C-H: Fc1[c]ccc2ccc(C(F)(F)F)cc12 + hydrogen atom, [H] | 5.019
C-H: Fc1c[c]cc2ccc(C(F)(F)F)cc12 + hydrogen atom, [H] | 4.911
C-H: Fc1cc[c]c2ccc(C(F)(F)F)cc12 + hydrogen atom, [H] | 4.954
C-H: Fc1cccc2[c]cc(C(F)(F)F)cc12 + hydrogen atom, [H] | 4.939
C-H: Fc1cccc2c[c]c(C(F)(F)F)cc12 + hydrogen atom, [H] | 4.960
C-H: Fc1cccc2ccc(C(F)(F)F)[c]c12 + hydrogen atom, [H] | 5.018

CC(C)CC=CBr:

C-C: methyl radical, [CH3] + C[CH]CC=CBr | 3.858
C-C: isopropyl radical, C[CH]C + [CH2]C=CBr | 3.160
C-C: [CH2]C(C)C + [CH]=CBr | 4.384
C-Br: [CH]=CCC(C)C + bromine atom, [Br] | 3.525
C-H: [CH2]C(C)CC=CBr + hydrogen atom, [H] | 4.441
C-H: C[C](C)CC=CBr + hydrogen atom, [H] | 4.218
C-H: CC(C)[CH]C=CBr + hydrogen atom, [H] | 3.725
C-H: CC(C)C[C]=CBr + hydrogen atom, [H] | 4.587
C-H: CC(C)CC=[C]Br + hydrogen atom, [H] | 4.714

C#CCC(=O)OCC=O:

C-C: [C]#C + [CH2]C(=O)OCC=O | 5.148
C-C: C#C[CH2] + O=[C]OCC=O | 3.537
C-O: C#CC[C]=O + [O]CC=O | 4.327
C-O: C#CCC([O])=O + [CH2]C=O | 3.481
C-C: C#CCC(=O)O[CH2] + formyl radical, [CH]=O | 3.519
C-H: [C]#CCC(=O)OCC=O + hydrogen atom, [H] | 5.801
C-H: C#C[CH]C(=O)OCC=O + hydrogen atom, [H] | 3.725
C-H: C#CCC(=O)O[CH]C=O + hydrogen atom, [H] | 3.871
C-H: C#CCC(=O)OC[C]=O + hydrogen atom, [H] | 3.892